Calculated electron affinities of radicals (gas phase, 298.15 K, ±0.5 kcal/mol)

radical: anion; electron affinity (kcal/mol)
- [O]c1ccnc(S)c1: [O-]c1ccnc(S)c1; 74.0
- Oc1ccnc([S])c1: Oc1ccnc([S-])c1; 61.6